Calculated positions (Å), relaxed molecules. Atoms in no particular order

| atom | x (Å) | y (Å) | z (Å) |
| --- | --- | --- | --- |
| H1 | 0.19 | -0.13 | 2.67 |
| H2 | 3.68 | -1.24 | -1.70 |
| H3 | 1.34 | 2.19 | -0.08 |
| O4 | 0.29 | -1.47 | 1.18 |
| H5 | -2.02 | 3.08 | -0.78 |
| H6 | -0.89 | -3.17 | 1.21 |
| H7 | -2.65 | -0.35 | 1.87 |
| C8 | -0.50 | -0.77 | 2.14 |
| C9 | 0.68 | 1.34 | 0.13 |
| C10 | 2.61 | -1.08 | -1.84 |
| C11 | -1.05 | 2.62 | -0.97 |
| H12 | 0.24 | -2.99 | -0.14 |
| O13 | 2.25 | -0.05 | -0.91 |
| C14 | 0.96 | 0.28 | -0.92 |
| H15 | -2.66 | 1.42 | 0.46 |
| C16 | -1.68 | 1.04 | 0.73 |
| N17 | -0.68 | 1.79 | 0.16 |
| H18 | -0.32 | 3.42 | -1.09 |
| H19 | -0.89 | -1.50 | 2.87 |
| C20 | -0.45 | -2.46 | 0.50 |
| H21 | -1.11 | 2.05 | -1.90 |
| C22 | -1.67 | -0.01 | 1.57 |
| H23 | -1.24 | -2.01 | -0.11 |
| H24 | 2.06 | -1.99 | -1.61 |
| H25 | 0.99 | 0.94 | 1.10 |
| O26 | 0.14 | -0.18 | -1.67 |
| H27 | 2.39 | -0.77 | -2.85 |

Bonds of each atom but hydrogen, with their lengths:
O4: C8 1.43, C20 1.41
C8: H1 1.08, O4 1.43, H19 1.10, C22 1.51
C9: H3 1.10, C14 1.52, N17 1.43, H25 1.09
C10: H2 1.09, O13 1.43, H24 1.09, H27 1.08
C11: H5 1.09, N17 1.45, H18 1.09, H21 1.09
O13: C10 1.43, C14 1.33
C14: C9 1.52, O13 1.33, O26 1.20
C16: H15 1.09, N17 1.37, C22 1.34
N17: C9 1.43, C11 1.45, C16 1.37
C20: O4 1.41, H6 1.10, H12 1.08, H23 1.09
C22: H7 1.08, C8 1.51, C16 1.34
O26: C14 1.20

Double bonds: C14=O26, C16=C22

C22=C16 Z: C8 and N17 on the same side

SMILES: COC/C=C\N(C)CC(=O)OC

Atoms in the order of the SMILES: C20, O4, C8, C22, C16, N17, C11, C9, C14, O26, O13, C10

| atom | x (Å) | y (Å) | z (Å) |
| --- | --- | --- | --- |
| O1 | -1.09 | -0.76 | 1.03 |
| H2 | 1.03 | -3.46 | -1.56 |
| H3 | -1.11 | 1.61 | 1.92 |
| H4 | 0.20 | -0.40 | 2.59 |
| H5 | 2.14 | -2.09 | -1.77 |
| O6 | -0.07 | 1.92 | 0.16 |
| C7 | 0.08 | -0.13 | 1.53 |
| H8 | 0.64 | 1.87 | 2.04 |
| C9 | 1.21 | -2.42 | -1.31 |
| O10 | -0.45 | 0.51 | -1.93 |
| C11 | -0.14 | 1.37 | 1.48 |
| C12 | 1.32 | -0.55 | 0.75 |
| H13 | -2.29 | 0.30 | 0.12 |
| H14 | 2.21 | -0.24 | 1.28 |
| H15 | -0.83 | -1.66 | 0.79 |
| H16 | 1.32 | -0.09 | -0.24 |
| O17 | -2.40 | 1.14 | -0.36 |
| O18 | -1.31 | 2.89 | -1.69 |
| S19 | 1.37 | -2.35 | 0.49 |
| P20 | -1.02 | 1.50 | -1.03 |
| H21 | 0.39 | -1.79 | -1.64 |
| H22 | -1.20 | 2.83 | -2.65 |

Bonds of each atom but hydrogen, with their lengths:
O1: C7 1.42, H15 0.97
O6: C11 1.43, P20 1.58
C7: O1 1.42, H4 1.10, C11 1.52, C12 1.52
C9: H2 1.08, H5 1.09, S19 1.81, H21 1.09
O10: P20 1.45
C11: H3 1.09, O6 1.43, C7 1.52, H8 1.08
C12: C7 1.52, H14 1.08, H16 1.09, S19 1.82
O17: H13 0.97, P20 1.58
O18: P20 1.57, H22 0.97
S19: C9 1.81, C12 1.82
P20: O6 1.58, O10 1.45, O17 1.58, O18 1.57

Double bond: O10=P20

C7 [C@H]: H4, O1, C11 anticlockwise seen from C12

SMILES: CSC[C@H](O)COP(=O)(O)O

Atoms in the order of the SMILES: C9, S19, C12, C7, O1, C11, O6, P20, O10, O18, O17

| atom | x (Å) | y (Å) | z (Å) |
| --- | --- | --- | --- |
| H1 | 3.57 | 1.30 | 0.36 |
| O2 | 2.36 | -1.98 | -1.48 |
| C3 | 2.54 | 1.59 | 0.26 |
| H4 | 0.13 | 3.90 | -0.15 |
| H5 | -2.14 | 0.10 | 1.08 |
| C6 | -1.97 | -1.80 | -0.70 |
| C7 | 2.09 | 2.93 | 0.09 |
| S8 | 0.00 | 1.48 | 0.08 |
| C9 | 1.47 | -1.60 | -0.79 |
| O10 | 0.19 | -1.94 | -1.16 |
| H11 | 0.98 | -1.16 | 1.26 |
| H12 | -5.09 | -1.38 | 0.42 |
| C13 | 0.74 | 3.02 | -0.01 |
| N14 | -0.81 | -1.39 | -0.34 |
| B15 | -3.18 | -1.23 | 0.12 |
| C16 | 1.66 | -0.80 | 0.48 |
| H17 | 2.68 | -0.99 | 0.79 |
| O18 | -4.40 | -1.78 | -0.12 |
| C19 | 1.51 | 0.68 | 0.28 |
| O20 | -3.04 | -0.23 | 1.03 |
| H21 | 2.75 | 3.78 | 0.04 |
| H22 | -2.06 | -2.49 | -1.53 |

Bonds of each atom but hydrogen, with their lengths:
O2: C9 1.19
C3: H1 1.07, C7 1.42, C19 1.37
C6: N14 1.28, B15 1.57, H22 1.08
C7: C3 1.42, C13 1.36, H21 1.08
S8: C13 1.71, C19 1.72
C9: O2 1.19, O10 1.38, C16 1.51
O10: C9 1.38, N14 1.41
C13: H4 1.08, C7 1.36, S8 1.71
N14: C6 1.28, O10 1.41
B15: C6 1.57, O18 1.36, O20 1.36
C16: C9 1.51, H11 1.10, H17 1.08, C19 1.50
O18: H12 0.96, B15 1.36
C19: C3 1.37, S8 1.72, C16 1.50
O20: H5 0.96, B15 1.36

Double bonds: O2=C9, C6=N14
Aromatic bonds: C3:C7, C3:C19, C7:C13, S8:C13, S8:C19

N14=C6 E: O10 and B15 on opposite sides

SMILES: O=C(Cc1cccs1)O/N=C/B(O)O

Atoms in the order of the SMILES: O2, C9, C16, C19, C3, C7, C13, S8, O10, N14, C6, B15, O18, O20

| atom | x (Å) | y (Å) | z (Å) |
| --- | --- | --- | --- |
| H1 | -1.31 | 1.32 | -0.60 |
| H2 | -0.98 | -2.61 | 1.99 |
| O3 | 2.34 | 1.20 | -3.20 |
| N4 | 1.34 | 1.14 | -1.19 |
| N5 | 2.39 | 1.58 | -2.04 |
| C6 | -1.72 | -0.76 | 1.16 |
| C7 | 1.76 | 0.57 | 0.04 |
| H8 | -0.68 | -1.21 | 3.02 |
| C9 | -0.96 | 0.35 | -0.96 |
| H10 | -2.09 | 0.20 | 1.53 |
| H11 | 0.25 | 1.12 | 1.40 |
| C12 | -0.55 | -0.50 | 0.23 |
| O13 | 3.20 | 2.32 | -1.55 |
| C14 | 0.61 | 0.19 | 0.94 |
| C15 | -1.40 | -1.67 | 2.34 |
| H16 | -0.19 | -1.47 | -0.15 |
| H17 | -0.06 | 1.25 | -2.71 |
| H18 | -1.77 | -0.12 | -1.51 |
| H19 | -2.53 | -1.20 | 0.58 |
| H20 | 1.04 | -0.42 | 1.73 |
| H21 | -2.29 | -1.89 | 2.92 |
| H22 | 0.49 | -0.39 | -2.38 |
| C23 | 0.20 | 0.55 | -1.92 |
| O24 | 2.92 | 0.44 | 0.34 |

Bonds of each atom but hydrogen, with their lengths:
O3: N5 1.22
N4: N5 1.42, C7 1.42, C23 1.48
N5: O3 1.22, N4 1.42, O13 1.20
C6: H10 1.09, C12 1.52, C15 1.52, H19 1.09
C7: N4 1.42, C14 1.51, O24 1.21
C9: H1 1.09, C12 1.52, H18 1.09, C23 1.52
C12: C6 1.52, C9 1.52, C14 1.53, H16 1.10
O13: N5 1.20
C14: C7 1.51, H11 1.10, C12 1.53, H20 1.09
C15: H2 1.09, C6 1.52, H8 1.09, H21 1.08
C23: N4 1.48, C9 1.52, H17 1.09, H22 1.09
O24: C7 1.21

Double bonds: O3=N5, C7=O24

SMILES: CC[C@H]1CCN([N+](=O)[O-])C(=O)C1

Atoms in the order of the SMILES: C15, C6, C12, C9, C23, N4, N5, O3, O13, C7, O24, C14